Bonds broken and formed, calculated (gas phase, 298.15 K, bond dissociation enthalpies in kJ/mol, ±2 kJ/mol):

CCC(Br)C(=O)OC + hydrogen chloride (Cl) -> COC(=O)C(Br)C(C)Cl + hydrogen ([H][H]): ΔH 60.6 kJ/mol
  broken: C-H in CCC(Br)C(=O)OC 399.8, Cl-H in hydrogen chloride (Cl) 431.1
  formed: C-Cl in COC(=O)C(Br)C(C)Cl 334.9, H-H in hydrogen ([H][H]) 435.4